## Conformers (computed, gas phase, atoms numbered as in the SMILES, hydrogens last, machine-learned potential, ±0.4 kJ/mol)

### CO[C@@H]1C[C@@](Cl)([C@H](C)C(=O)Oc2ccc(OC(F)(F)F)nn2)CO1

conformer,shape,relative energy (kJ/mol)
1,C1-O2-C3-C4 -177°; C4-C5-C7-C8 -170°; C5-C7-C9-O10 101°; C7-C9-O11-C12 176°; C9-O11-C12-C13 -55°,0.0
2,C1-O2-C3-C4 -177°; C4-C5-C7-C8 55°; C5-C7-C9-O10 58°; C7-C9-O11-C12 180°; C9-O11-C12-C13 -67°,5.4
3,C1-O2-C3-C4 180°; C4-C5-C7-C8 -48°; C5-C7-C9-O10 126°; C7-C9-O11-C12 174°; C9-O11-C12-C13 -64°,8.5
4,C1-O2-C3-C4 178°; C4-C5-C7-C8 -53°; C5-C7-C9-O10 -30°; C7-C9-O11-C12 180°; C9-O11-C12-C13 65°,12.4
5,C1-O2-C3-C4 -180°; C4-C5-C7-C8 171°; C5-C7-C9-O10 80°; C7-C9-O11-C12 173°; C9-O11-C12-C13 75°,15.1

### CO[C@@H]1C[C@](Cl)([C@@H](C)C(=O)Oc2ccc(OC(F)(F)F)nn2)CO1

conformer,shape,relative energy (kJ/mol)
1,C1-O2-C3-C4 -177°; C4-C5-C7-C8 53°; C5-C7-C9-O10 60°; C7-C9-O11-C12 175°; C9-O11-C12-C13 -64°,0.0
2,C1-O2-C3-C4 -177°; C4-C5-C7-C8 -55°; C5-C7-C9-O10 -52°; C7-C9-O11-C12 -179°; C9-O11-C12-C13 66°,3.7
3,C1-O2-C3-C4 -179°; C4-C5-C7-C8 -47°; C5-C7-C9-O10 129°; C7-C9-O11-C12 178°; C9-O11-C12-C13 -57°,4.0
4,C1-O2-C3-C4 -177°; C4-C5-C7-C8 53°; C5-C7-C9-O10 61°; C7-C9-O11-C12 174°; C9-O11-C12-C13 -62°,7.5

### CO[C@@H]1C[C@@](Cl)(/C=N/O)[C@@H]([C@@H](O)SCNO)Cc2[nH]cnc21

conformer,shape,relative energy (kJ/mol)
1,C1-O2-C3-C4 -170°; C4-C5-C7-N8 130°; C7-N8-O9-H30 -179°; C5-C10-C11-O12 94°; C10-C11-O12-H33 -58°; hydrogen bond O12-H···N8 1.86 Å; hydrogen bond N15-H···O12 2.18 Å,0.0
2,C1-O2-C3-C4 -167°; C4-C5-C7-N8 5°; C7-N8-O9-H30 180°; C5-C10-C11-O12 68°; C10-C11-O12-H33 27°,12.3
3,C1-O2-C3-C4 -158°; C4-C5-C7-N8 -5°; C7-N8-O9-H30 179°; C5-C10-C11-O12 81°; C10-C11-O12-H33 -172°,13.5
4,C1-O2-C3-C4 -83°; C4-C5-C7-N8 19°; C7-N8-O9-H30 179°; C5-C10-C11-O12 79°; C10-C11-O12-H33 177°,20.2